# Calculated reaction enthalpies from bond strengths (gas phase, 298.15 K, bond dissociation enthalpies in kJ/mol, from a machine-learned potential, ±3 kJ/mol)

O=C(CCO)COc1ccccc1 + Br (hydrogen bromide) -> O=C(CCBr)COc1ccccc1 + O (water)
Broken: C-O in O=C(CCO)COc1ccccc1 403.8, Br-H in Br (hydrogen bromide) 364.7
Formed: C-Br in O=C(CCBr)COc1ccccc1 296.5, O-H in O (water) 496.4
ΔH = 768.5 - 792.9 = -24.4 kJ/mol

O=C(CCO)Cc1ccc([N+](=O)[O-])cc1 + N (ammonia) -> NCc1ccc([N+](=O)[O-])cc1 + O=CCCO
Broken: C-C in O=C(CCO)Cc1ccc([N+](=O)[O-])cc1 298.6, N-H in N (ammonia) 448.6
Formed: C-N in NCc1ccc([N+](=O)[O-])cc1 304.7, C-H in O=CCCO 376.6
ΔH = 747.2 - 681.3 = 65.9 kJ/mol

O=C(CCO)Cc1ccco1 + OO (hydrogen peroxide) -> O (water) + O=C(CCO)C(O)c1ccco1
Broken: H-C in O=C(CCO)Cc1ccco1 340.9, O-O in OO (hydrogen peroxide) 209.5
Formed: H-O in O (water) 496.4, C-O in O=C(CCO)C(O)c1ccco1 320.5
ΔH = 550.4 - 816.9 = -266.5 kJ/mol

O=C(CCc1ccccc1)CC(F)(F)F + C (methane) -> CCc1ccccc1 (ethylbenzene) + CC(=O)CC(F)(F)F
Broken: C-C in O=C(CCc1ccccc1)CC(F)(F)F 301.5, C-H in C (methane) 438.0
Formed: C-C in CCc1ccccc1 (ethylbenzene) 324.2, C-H in CC(=O)CC(F)(F)F 401.9
ΔH = 739.5 - 726.1 = 13.4 kJ/mol